## Conformers (computed, isolated molecules, atoms numbered as in the SMILES, hydrogens last, from a machine-learned potential, ±0.1 kcal/mol)

### CC(=O)NBC[SiH3]

{"conformer": "1", "shape": "C1-C2-N4-B5 0°; C2-N4-B5-C6 -178°; N4-B5-C6-Si7 94°", "energy_above_the_lowest_kcal_per_mol": 0.00}
{"conformer": "2", "shape": "C1-C2-N4-B5 -1°; C2-N4-B5-C6 178°; N4-B5-C6-Si7 -100°", "energy_above_the_lowest_kcal_per_mol": 0.01}
{"conformer": "3", "shape": "C1-C2-N4-B5 -177°; C2-N4-B5-C6 -2°; N4-B5-C6-Si7 -86°", "energy_above_the_lowest_kcal_per_mol": 1.39}
{"conformer": "4", "shape": "C1-C2-N4-B5 179°; C2-N4-B5-C6 -178°; N4-B5-C6-Si7 96°", "energy_above_the_lowest_kcal_per_mol": 2.68}
{"conformer": "5", "shape": "C1-C2-N4-B5 0°; C2-N4-B5-C6 -180°; N4-B5-C6-Si7 179°", "energy_above_the_lowest_kcal_per_mol": 3.14}

### CC(=O)NBCc1ccc(C)cc1

{"conformer": "1", "shape": "C1-C2-N4-B5 0°; C2-N4-B5-C6 -180°; N4-B5-C6-C7 -2°; B5-C6-C7-C8 -96°", "energy_above_the_lowest_kcal_per_mol": 0.00}
{"conformer": "2", "shape": "C1-C2-N4-B5 -2°; C2-N4-B5-C6 -179°; N4-B5-C6-C7 -5°; B5-C6-C7-C8 -95°", "energy_above_the_lowest_kcal_per_mol": 0.02}
{"conformer": "3", "shape": "C1-C2-N4-B5 0°; C2-N4-B5-C6 -177°; N4-B5-C6-C7 108°; B5-C6-C7-C8 -90°", "energy_above_the_lowest_kcal_per_mol": 1.74}
{"conformer": "4", "shape": "C1-C2-N4-B5 -1°; C2-N4-B5-C6 -179°; N4-B5-C6-C7 -180°; B5-C6-C7-C8 -89°", "energy_above_the_lowest_kcal_per_mol": 2.94}
{"conformer": "5", "shape": "C1-C2-N4-B5 -180°; C2-N4-B5-C6 0°; N4-B5-C6-C7 179°; B5-C6-C7-C8 89°", "energy_above_the_lowest_kcal_per_mol": 4.65}

### CC(=O)NBCc1ccc(N)cc1

{"conformer": "1", "shape": "C1-C2-N4-B5 0°; C2-N4-B5-C6 -175°; N4-B5-C6-C7 107°; B5-C6-C7-C8 -88°; C9-C10-N11-H23 -155°", "energy_above_the_lowest_kcal_per_mol": 0.00}
{"conformer": "2", "shape": "C1-C2-N4-B5 -1°; C2-N4-B5-C6 175°; N4-B5-C6-C7 -108°; B5-C6-C7-C8 81°; C9-C10-N11-H23 27°", "energy_above_the_lowest_kcal_per_mol": 0.01}
{"conformer": "3", "shape": "C1-C2-N4-B5 0°; C2-N4-B5-C6 175°; N4-B5-C6-C7 -108°; B5-C6-C7-C8 -84°; C9-C10-N11-H23 -156°", "energy_above_the_lowest_kcal_per_mol": 0.02}
{"conformer": "4", "shape": "C1-C2-N4-B5 179°; C2-N4-B5-C6 -175°; N4-B5-C6-C7 103°; B5-C6-C7-C8 -93°; C9-C10-N11-H23 -27°", "energy_above_the_lowest_kcal_per_mol": 3.11}
{"conformer": "5", "shape": "C1-C2-N4-B5 -179°; C2-N4-B5-C6 0°; N4-B5-C6-C7 180°; B5-C6-C7-C8 -86°; C9-C10-N11-H23 29°", "energy_above_the_lowest_kcal_per_mol": 3.19}

### CC(=O)NBCc1ccncc1

{"conformer": "1", "shape": "C1-C2-N4-B5 -1°; C2-N4-B5-C6 -179°; N4-B5-C6-C7 -4°; B5-C6-C7-C8 80°", "energy_above_the_lowest_kcal_per_mol": 0.00}
{"conformer": "2", "shape": "C1-C2-N4-B5 -1°; C2-N4-B5-C6 -178°; N4-B5-C6-C7 -3°; B5-C6-C7-C8 -102°", "energy_above_the_lowest_kcal_per_mol": 0.04}
{"conformer": "3", "shape": "C1-C2-N4-B5 1°; C2-N4-B5-C6 178°; N4-B5-C6-C7 -114°; B5-C6-C7-C8 92°", "energy_above_the_lowest_kcal_per_mol": 1.48}
{"conformer": "4", "shape": "C1-C2-N4-B5 -1°; C2-N4-B5-C6 179°; N4-B5-C6-C7 -125°; B5-C6-C7-C8 94°", "energy_above_the_lowest_kcal_per_mol": 1.50}
{"conformer": "5", "shape": "C1-C2-N4-B5 0°; C2-N4-B5-C6 -180°; N4-B5-C6-C7 179°; B5-C6-C7-C8 89°", "energy_above_the_lowest_kcal_per_mol": 2.37}